## Isomers of C9H17BrO2 (calculated, isolated molecules, 298.15 K, from a machine-learned potential, ±0.2 kcal/mol)

isomer	relative enthalpy (kcal/mol)
CO[C@]1(C)CC[C@H](CBr)[C@]1(C)O	0.0
CO[C@]1(C)CC[C@@H](CBr)[C@]1(C)O	0.6
CO[C@]1(C)CC[C@@H](CBr)[C@@]1(C)O	1.6
CO[C@]1(C)CC[C@H](CBr)[C@@]1(C)O	2.6